**Computed reaction thermochemistry (gas phase, 298.15 K, from a machine-learned potential, ±3 kJ/mol)**

| reaction | ΔH (kJ/mol) |
| --- | --- |
| C#CC1CCC(=O)C(c2ccccc2)C1 + O (water) -> C#CC1CCC(O)(O)C(c2ccccc2)C1 | -37 |
| C=CC1CC(Br)CCC1=O + Cl (hydrogen chloride) -> C=CC1CC(Cl)CCC1=O + Br (hydrogen bromide) | 8 |
| C=CC1CC(C#N)CCC1=O + O (water) -> C=CC1CC(C(N)=O)CCC1=O | -70 |
| C=CC1CC(C(=O)O)CCC1=O + [H][H] (hydrogen) -> CCC1CC(C(=O)O)CCC1=O | -130 |
| C=CC1CC(C(C)C)CCC1=O + O (water) -> CC(C)C1CCC(=O)C(CCO)C1 | -44 |
| C=CC1CC(C(F)(F)F)CCC1=O + [H][H] (hydrogen) -> C=CC1CC(C(F)(F)F)CCC1O | -70 |
| C=CC1CC(C)CCC1=O + CO (methanol) -> C=CC1CC(C)CCC1(O)OC | -49 |
| C=CC1CC(C2CC2)CCC1=O + ClCl (chlorine) -> C=CC1C(=O)CCC(C2CC2)C1Cl + Cl (hydrogen chloride) | -123 |
| C=CC1CC(C=O)CCC1=O + [H][H] (hydrogen) -> C=CC1CC(C=O)CCC1O | -74 |
| C=CC1CC(CC)CCC1=O + O (water) -> CCC1CCC(=O)C(CCO)C1 | -41 |
| C=CC1CC(CN)CCC1=O + [H][H] (hydrogen) -> CCC1CC(CN)CCC1=O | -130 |
| C=CC1CC(CO)CCC1=O + Cl (hydrogen chloride) -> O=C1CCC(CO)CC1CCCl | -69 |